**Calculated conformers (gas phase, atoms numbered as in the SMILES, hydrogens last, ±0.004 eV)**

N/C=C/CC(N)=O

conformer: shape, ΔE (eV)
1: H8-N1-C2-C3 -149°; C2-C3-C4-C5 109°; C3-C4-C5-N6 -27°; C4-C5-N6-H14 5°, 0.000
2: H8-N1-C2-C3 -147°; C2-C3-C4-C5 -121°; C3-C4-C5-N6 104°; C4-C5-N6-H14 -12°, 0.078
3: H8-N1-C2-C3 -149°; C2-C3-C4-C5 -110°; C3-C4-C5-N6 -95°; C4-C5-N6-H14 -13°, 0.099
4: H8-N1-C2-C3 20°; C2-C3-C4-C5 -10°; C3-C4-C5-N6 -86°; C4-C5-N6-H14 15°, 0.104

N/C=C\CC(N)=O

1: H8-N1-C2-C3 31°; C2-C3-C4-C5 -71°; C3-C4-C5-N6 -96°; C4-C5-N6-H14 10°; hydrogen bond N1-H···O7 2.05 Å, 0.000
2: H8-N1-C2-C3 -156°; C2-C3-C4-C5 -86°; C3-C4-C5-N6 55°; C4-C5-N6-H14 -173°, 0.066

CC#CC(=S)CC(=O)O

1: C3-C4-C6-C7 68°; C4-C6-C7-O8 7°; C6-C7-O9-H15 -178°, 0.000
2: C3-C4-C6-C7 54°; C4-C6-C7-O8 -126°; C6-C7-O9-H15 180°, 0.007
3: C3-C4-C6-C7 84°; C4-C6-C7-O8 155°; C6-C7-O9-H15 -179°, 0.045
4: C3-C4-C6-C7 -115°; C4-C6-C7-O8 130°; C6-C7-O9-H15 7°, 0.082
5: C3-C4-C6-C7 71°; C4-C6-C7-O8 0°; C6-C7-O9-H15 0°, 0.223

CC#C/C=N/C(=O)Cc1ccc(F)cc1

1: C4-N5-C6-O7 -51°; N5-C6-C8-C9 -69°; C6-C8-C9-C10 93°, 0.000
2: C4-N5-C6-O7 -52°; N5-C6-C8-C9 -70°; C6-C8-C9-C10 -90°, 0.001
3: C4-N5-C6-O7 -40°; N5-C6-C8-C9 81°; C6-C8-C9-C10 -100°, 0.029

FC(F)(F)O[C@H]1CC[C@H]2COCS[C@H]2C1

1: F1-C2-O5-C6 177°; C2-O5-C6-C7 137°, 0.000
2: F1-C2-O5-C6 64°; C2-O5-C6-C7 106°, 0.049
3: F1-C2-O5-C6 57°; C2-O5-C6-C7 139°, 0.126
4: F1-C2-O5-C6 -56°; C2-O5-C6-C7 99°, 0.133
5: F1-C2-O5-C6 -57°; C2-O5-C6-C7 100°, 0.136

FC(F)(F)O[C@H]1CC[C@H]2COCS[C@@H]2C1

1: F1-C2-O5-C6 -62°; C2-O5-C6-C7 135°, 0.000
2: F1-C2-O5-C6 77°; C2-O5-C6-C7 173°, 0.026
3: F1-C2-O5-C6 63°; C2-O5-C6-C7 102°, 0.035
4: F1-C2-O5-C6 56°; C2-O5-C6-C7 147°, 0.043